## Calculated bond strengths (isolated molecules, 298.15 K, ±2 kJ/mol)

### CS(=O)(=O)CC1CCO1

bond,radicals formed,bond dissociation enthalpy (kJ/mol)
C-H,[CH2]S(=O)(=O)CC1CCO1 + [H],437
C-H,CS(=O)(=O)CC1[CH]CO1 + [H],427
C-H,CS(=O)(=O)[CH]C1CCO1 + [H],419
C-H,CS(=O)(=O)CC1C[CH]O1 + [H],401
C-H,CS(=O)(=O)C[C]1CCO1 + [H],386
C-C,[CH2]S(C)(=O)=O + [CH]1CCO1,385
C-S,[CH3] + O=[S](=O)CC1CCO1,306
C-S,C[S](=O)=O + [CH2]C1CCO1,305

### CN(C)CS(C)(=O)=O

bond,radicals formed,bond dissociation enthalpy (kJ/mol)
C-H,[CH2]S(=O)(=O)CN(C)C + [H],437
C-H,[CH2]N(C)CS(C)(=O)=O + [H],385
C-H,CN(C)[CH]S(C)(=O)=O + [H],377
C-N,C[N]C + [CH2]S(C)(=O)=O,343
C-N,[CH3] + C[N]CS(C)(=O)=O,329
C-S,[CH2]N(C)C + C[S](=O)=O,265
C-S,CN(C)C[S](=O)=O + [CH3],265